Computed bond dissociation enthalpy by substituent (isolated molecules, 298.15 K, from a machine-learned potential, ±2 kJ/mol)

substituent	molecule	product	bond dissociation enthalpy (kJ/mol)
dimethylamino	CN(C)CCCCCN	CN(C)CC[CH]CCN + [H]	404.5
carboxy	NCCCCCC(=O)O	NCC[CH]CCC(=O)O + [H]	408.2
benzyl	NCCCCCCc1ccccc1	NCC[CH]CCCc1ccccc1 + [H]	411.6
mercapto	NCCCCCS	NCC[CH]CCS + [H]	413.9
fluoro	NCCCCCF	NCC[CH]CCF + [H]	415.1

substituent	molecule	product	bond dissociation enthalpy (kJ/mol)
vinyl	C#CCNS(=O)(=O)CC=C	C#C[CH2] + C=CCS([NH])(=O)=O	319.4
aminomethyl	C#CCNS(=O)(=O)CCN	C#C[CH2] + [NH]S(=O)(=O)CCN	325.5
bromo	C#CCNS(=O)(=O)CBr	C#C[CH2] + [NH]S(=O)(=O)CBr	326.1
trifluoromethyl	C#CCNS(=O)(=O)CC(F)(F)F	C#C[CH2] + [NH]S(=O)(=O)CC(F)(F)F	326.4
acetoxy	C#CCNS(=O)(=O)COC(C)=O	C#C[CH2] + CC(=O)OCS([NH])(=O)=O	328.2

substituent	molecule	product	bond dissociation enthalpy (kJ/mol)
chloro	CC(=O)CC(N)CCl	[CH2]C(C)=O + N[CH]CCl	318.1
methoxycarbonyl	COC(=O)CC(N)CC(C)=O	COC(=O)C[CH]N + [CH2]C(C)=O	325.1
methyl	CCC(N)CC(C)=O	CC[CH]N + [CH2]C(C)=O	330.4
phenyl	CC(=O)CC(N)Cc1ccccc1	[CH2]C(C)=O + N[CH]Cc1ccccc1	331.1
hydroxy	CC(=O)CC(N)CO	[CH2]C(C)=O + N[CH]CO	334.9